Effects of one substituent, computed (gas phase, 298.15 K, machine-learned potential, ±2 kJ/mol):

Bond dissociation enthalpy:

substituent: molecule | product | bond dissociation enthalpy (kJ/mol)
aminomethyl: NCc1ccc(S)cc1 | NCc1c[c]c(S)cc1 + [H] | 470.7
H: thiophenol, Sc1ccccc1 | Sc1[c]cccc1 + [H] | 471.9
dimethylamino: CN(C)c1ccc(S)cc1 | CN(C)c1c[c]c(S)cc1 + [H] | 472.3
chloro: Sc1ccc(Cl)cc1 | Sc1[c]cc(Cl)cc1 + [H] | 472.8
hydroxy: Oc1ccc(S)cc1 | Oc1c[c]c(S)cc1 + [H] | 473.1
amino: Nc1ccc(S)cc1 | Nc1c[c]c(S)cc1 + [H] | 473.5
methylsulfonyl: CS(=O)(=O)c1ccc(S)cc1 | CS(=O)(=O)c1c[c]c(S)cc1 + [H] | 474.0
carboxy: O=C(O)c1ccc(S)cc1 | O=C(O)c1c[c]c(S)cc1 + [H] | 475.8

substituent: molecule | product | bond dissociation enthalpy (kJ/mol)
acetoxy: CC(=O)OCC(O)CC(=O)O | CC(=O)OC[C](O)CC(=O)O + [H] | 385.4
tert-butyl: CC(C)(C)CC(O)CC(=O)O | CC(C)(C)C[C](O)CC(=O)O + [H] | 388.3
mercapto: O=C(O)CC(O)CS | O=C(O)C[C](O)CS + [H] | 391.7
methyl: CCC(O)CC(=O)O | CC[C](O)CC(=O)O + [H] | 394.4
azidocarbonyl: [N-]=[N+]=NC(=O)CC(O)CC(=O)O | [N-]=[N+]=NC(=O)C[C](O)CC(=O)O + [H] | 394.4
benzyl: O=C(O)CC(O)CCc1ccccc1 | O=C(O)C[C](O)CCc1ccccc1 + [H] | 394.9
methoxycarbonyl: COC(=O)CC(O)CC(=O)O | COC(=O)C[C](O)CC(=O)O + [H] | 396.1
cyano: N#CCC(O)CC(=O)O | N#CC[C](O)CC(=O)O + [H] | 396.4

Deprotonation enthalpy:

substituent: molecule | product | deprotonation enthalpy (kJ/mol)
methylsulfonyl: CS(=O)(=O)CC(CO)c1ccncc1 | CS(=O)(=O)CC(C[O-])c1ccncc1 | 1465.4
hydroxy: OCC(CO)c1ccncc1 | [O-]CC(CO)c1ccncc1 | 1465.8
nitro: O=[N+]([O-])CC(CO)c1ccncc1 | O=[N+]([O-])CC(C[O-])c1ccncc1 | 1474.0
chloromethyl: OCC(CCCl)c1ccncc1 | [O-]CC(CCCl)c1ccncc1 | 1501.6
acetyl: CC(=O)CC(CO)c1ccncc1 | CC(=O)CC(C[O-])c1ccncc1 | 1502.2
H: CC(CO)c1ccncc1 | CC(C[O-])c1ccncc1 | 1529.8